**Vibrations (calculated, gas phase, harmonic)**

CS(=O)(=O)C1(C#N)CCCCCC1, C9H15NO2S

Harmonic vibrations (cm^-1): 50, 70, 118, 128, 164, 202, 215, 233, 246, 269, 307, 312, 330, 372, 397, 436, 471, 492, 502, 548, 564, 646, 746, 789, 800, 850, 867, 878, 923, 974, 977, 982, 999, 1025, 1070, 1078, 1122, 1140, 1162, 1180, 1223, 1238, 1264, 1294, 1320, 1328, 1352, 1366, 1377, 1390, 1390, 1399, 1405, 1406, 1461, 1465, 1489, 1494, 1496, 1497, 1510, 1514, 2280, 3017, 3022, 3032, 3050, 3051, 3053, 3064, 3071, 3076, 3084, 3097, 3101, 3106, 3167, 3184
Zero-point energy: 621 kJ/mol
Entropy at 298.15 K (vibrations below 60 cm^-1 counted as 60): 471.0 J/(mol K)
Rotational constants (GHz): 1.105, 0.580, 0.510

CS(=O)(=O)[C@@]1(C(=O)O)CCC[C@H]1CS[C@@H]1CCc2occc21, C15H20O5S2

Harmonic vibrations (cm^-1): 26, 47, 51, 68, 81, 87, 98, 111, 148, 157, 166, 170, 192, 205, 220, 244, 248, 266, 288, 310, 330, 353, 370, 389, 423, 448, 483, 497, 535, 596, 597, 604, 615, 625, 647, 671, 676, 721, 741, 753, 766, 776, 801, 816, 842, 850, 862, 866, 919, 923, 934, 960, 976, 989, 993, 1006, 1034, 1037, 1047, 1062, 1086, 1089, 1119, 1139, 1151, 1162, 1166, 1181, 1204, 1218, 1238, 1242, 1248, 1260, 1269, 1282, 1292, 1306, 1316, 1331, 1338, 1348, 1354, 1358, 1366, 1377, 1380, 1389, 1456, 1460, 1470, 1470, 1490, 1492, 1501, 1514, 1518, 1532, 1672, 1790, 3040, 3045, 3056, 3058, 3064, 3072, 3072, 3076, 3080, 3087, 3114, 3121, 3126, 3134, 3136, 3168, 3189, 3260, 3288, 3756
Zero-point energy: 893 kJ/mol
Entropy at 298.15 K (vibrations below 60 cm^-1 counted as 60): 628.1 J/(mol K)
Rotational constants (GHz): 0.413, 0.201, 0.179